# Bond dissociation enthalpies, calculated (gas phase, 298.15 K, some bonds left out, machine-learned potential, ±2 kJ/mol)

## OCCCCCCl

bond: radicals formed, bond dissociation enthalpy (kJ/mol)
- C-Cl: [CH2]CCCCO + [Cl], 357
- C-C: [CH2]O + [CH2]CCCCl, 361
- C-C: [CH2]CCCO + [CH2]Cl, 372
- C-C: [CH2]CCO + [CH2]CCl, 373
- C-C: [CH2]CO + [CH2]CCCl, 375
- C-O: [OH] + [CH2]CCCCCl, 394
- C-H: O[CH]CCCCCl + [H], 398
- C-H: OCC[CH]CCCl + [H], 408
- C-H: OCCCC[CH]Cl + [H], 408
- C-H: OCCC[CH]CCl + [H], 410
- C-H: OC[CH]CCCCl + [H], 418

## CC#CC1CC1S(C)(=O)=O

- C-S: CC#CC1CC1[S](=O)=O + [CH3], 306
- C-S: CC#CC1[CH]C1 + C[S](=O)=O, 343
- C-H: [CH2]C#CC1CC1S(C)(=O)=O + [H], 379
- C-H: CC#C[C]1CC1S(C)(=O)=O + [H], 414
- C-H: [CH2]S(=O)(=O)C1CC1C#CC + [H], 437
- C-H: CC#CC1C[C]1S(C)(=O)=O + [H], 458
- C-H: CC#CC1[CH]C1S(C)(=O)=O + [H], 464
- C-C: [CH3] + [C]#CC1CC1S(C)(=O)=O, 524
- C-C: [C]#CC + CS(=O)(=O)C1[CH]C1, 561

## CCNC(=O)c1ccccc1

- C-C: [CH3] + [CH2]NC(=O)c1ccccc1, 348
- C-H: C[CH]NC(=O)c1ccccc1 + [H], 387
- C-N: [CH2]C + [NH]C(=O)c1ccccc1, 394
- C-N: CC[NH] + O=[C]c1ccccc1, 402
- C-C: CCN[C]=O + [c]1ccccc1, 422
- C-H: [CH2]CNC(=O)c1ccccc1 + [H], 428
- N-H: CC[N]C(=O)c1ccccc1 + [H], 444
- C-H: CCNC(=O)c1[c]cccc1 + [H], 463
- C-H: CCNC(=O)c1c[c]ccc1 + [H], 472
- C-H: CCNC(=O)c1cc[c]cc1 + [H], 472